**Bond strengths, computed (isolated molecules, 298.15 K, ±2 kJ/mol)**

FC(F)(F)c1occc1OC12CCCCCNC1CCC2:

| bond | radicals formed | bond dissociation enthalpy (kJ/mol) |
| --- | --- | --- |
| C-O | [O]c1ccoc1C(F)(F)F + C1CCNC2CCC[C]2CC1 | 260 |
| C-H | FC(F)(F)c1occc1OC12CCCCCN[C]1CCC2 + hydrogen atom, [H] | 359 |
| C-H | FC(F)(F)c1occc1OC12CCCC[CH]NC1CCC2 + hydrogen atom, [H] | 372 |
| N-H | FC(F)(F)c1occc1OC12CCCCC[N]C1CCC2 + hydrogen atom, [H] | 388 |
| C-H | FC(F)(F)c1occc1OC12C[CH]CCCNC1CCC2 + hydrogen atom, [H] | 399 |
| C-H | FC(F)(F)c1occc1OC12[CH]CCCCNC1CCC2 + hydrogen atom, [H] | 399 |
| C-H | FC(F)(F)c1occc1OC12C[CH]CC1NCCCCC2 + hydrogen atom, [H] | 404 |
| C-H | FC(F)(F)c1occc1OC12[CH]CCC1NCCCCC2 + hydrogen atom, [H] | 406 |
| C-H | FC(F)(F)c1occc1OC12CCC[CH]CNC1CCC2 + hydrogen atom, [H] | 407 |
| C-H | FC(F)(F)c1occc1OC12CC[CH]CCNC1CCC2 + hydrogen atom, [H] | 407 |
| C-H | FC(F)(F)c1occc1OC12CC[CH]C1NCCCCC2 + hydrogen atom, [H] | 408 |
| C-O | FC(F)(F)c1[c]cco1 + [O]C12CCCCCNC1CCC2 | 426 |
| C-C | F[C](F)F + [c]1occc1OC12CCCCCNC1CCC2 | 482 |
| C-F | fluorine atom, [F] + F[C](F)c1occc1OC12CCCCCNC1CCC2 | 496 |
| C-H | FC(F)(F)c1o[c]cc1OC12CCCCCNC1CCC2 + hydrogen atom, [H] | 499 |
| C-H | FC(F)(F)c1oc[c]c1OC12CCCCCNC1CCC2 + hydrogen atom, [H] | 500 |

COCCC(N)(O)CC(C)=O:

| bond | radicals formed | bond dissociation enthalpy (kJ/mol) |
| --- | --- | --- |
| C-C | COCC[C](N)O + [CH2]C(C)=O | 337 |
| C-O | methyl radical, [CH3] + CC(=O)CC(N)(O)CC[O] | 344 |
| C-O | methoxy radical, C[O] + [CH2]CC(N)(O)CC(C)=O | 357 |
| C-C | COCCC(N)(O)C[C]=O + methyl radical, [CH3] | 359 |
| C-C | [CH2]C(N)(O)CCOC + acetyl radical, C[C]=O | 360 |
| C-C | [CH2]COC + CC(=O)C[C](N)O | 363 |
| C-N | COCC[C](O)CC(C)=O + amino radical, [NH2] | 365 |
| C-C | [CH2]OC + [CH2]C(N)(O)CC(C)=O | 369 |
| C-H | COCCC(N)(O)[CH]C(C)=O + hydrogen atom, [H] | 394 |
| C-O | COCC[C](N)CC(C)=O + hydroxyl radical, [OH] | 397 |
| C-H | CO[CH]CC(N)(O)CC(C)=O + hydrogen atom, [H] | 398 |
| C-H | [CH2]OCCC(N)(O)CC(C)=O + hydrogen atom, [H] | 400 |
| C-H | [CH2]C(=O)CC(N)(O)CCOC + hydrogen atom, [H] | 403 |
| C-H | COC[CH]C(N)(O)CC(C)=O + hydrogen atom, [H] | 424 |
| N-H | COCCC([NH])(O)CC(C)=O + hydrogen atom, [H] | 429 |
| O-H | COCCC(N)([O])CC(C)=O + hydrogen atom, [H] | 450 |

CS(=O)(=O)CCc1cccc(CN)c1:

| bond | radicals formed | bond dissociation enthalpy (kJ/mol) |
| --- | --- | --- |
| C-S | methyl radical, [CH3] + NCc1cccc(CC[S](=O)=O)c1 | 300 |
| C-N | [CH2]c1cccc(CCS(C)(=O)=O)c1 + amino radical, [NH2] | 306 |
| C-S | C[S](=O)=O + [CH2]Cc1cccc(CN)c1 | 308 |
| C-H | CS(=O)(=O)CCc1cccc([CH]N)c1 + hydrogen atom, [H] | 333 |
| C-C | [CH2]S(C)(=O)=O + [CH2]c1cccc(CN)c1 | 342 |
| C-H | CS(=O)(=O)C[CH]c1cccc(CN)c1 + hydrogen atom, [H] | 364 |
| C-C | CS(=O)(=O)CCc1c[c]ccc1 + [CH2]N | 399 |
| C-H | CS(=O)(=O)[CH]Cc1cccc(CN)c1 + hydrogen atom, [H] | 419 |
| N-H | CS(=O)(=O)CCc1cccc(C[NH])c1 + hydrogen atom, [H] | 421 |
| C-C | [CH2]CS(C)(=O)=O + NCc1c[c]ccc1 | 431 |
| C-H | [CH2]S(=O)(=O)CCc1cccc(CN)c1 + hydrogen atom, [H] | 436 |
| C-H | CS(=O)(=O)CCc1[c]c(CN)ccc1 + hydrogen atom, [H] | 470 |
| C-H | CS(=O)(=O)CCc1c[c]cc(CN)c1 + hydrogen atom, [H] | 471 |
| C-H | CS(=O)(=O)CCc1cc[c]c(CN)c1 + hydrogen atom, [H] | 471 |
| C-H | CS(=O)(=O)CCc1[c]ccc(CN)c1 + hydrogen atom, [H] | 471 |